# Geometry and vibrations, computed (gas phase, Å, at the energy minimum)

## OCC[C@@H]1CC[C@@]2(B(O)O)OCCC[C@]12/C=N\c1ccccc1, C17H24BNO4

47
OCC[C@@H]1CC[C@@]2(B(O)O)OCCC[C@]12/C=N\c1ccccc1 C17H24BNO4
H -2.4545 0.5297 0.3734
C -0.5231 1.3793 -0.0612
H 2.2320 -1.5133 -1.9233
H -3.8891 1.5079 2.1230
H -2.5605 2.9831 0.8742
H 1.4971 -1.9593 5.0296
C 1.7184 0.4736 -0.5932
H -1.3764 2.7579 2.1586
H 0.6124 0.2986 4.5238
H 1.4099 -2.3938 -3.2094
H 1.0781 1.3569 2.3483
H 0.2142 1.9538 0.5024
C 1.2036 -0.2306 3.7892
H 0.4246 -1.5231 0.6800
H -0.8025 3.3101 -1.0891
C 1.6994 -1.4967 4.0746
O 0.8255 -0.4532 -3.0002
B -1.5777 -0.3833 -2.6441
C 2.4758 -2.1553 3.1242
C 0.2807 -2.2576 -1.3732
O -2.7117 -0.2825 -1.8945
H -2.0513 2.1174 -1.4168
H 2.1498 0.9592 -1.4659
H 2.8833 -3.1328 3.3413
C 1.2614 -1.6865 -2.3941
C 2.7436 -1.5597 1.8998
C -1.6431 1.0268 0.9093
C -0.0919 -1.2687 -0.2400
H 3.3594 -2.0575 1.1632
C -0.2124 1.7299 -2.4828
C -0.9803 2.2501 -1.2618
O -3.1723 1.9601 2.5716
N 2.5405 0.2854 0.3610
H -1.1592 -1.3480 -0.0393
H -0.7698 -0.9777 -4.2550
C -0.1635 0.2278 -2.1984
H -3.4640 -0.6540 -2.3631
H 0.8002 2.1340 -2.5208
C -2.1772 2.2652 1.6060
H 0.7327 -3.1583 -0.9560
C 2.2062 -0.3063 1.5943
C 0.2254 0.1571 -0.7028
H -0.6989 1.9770 -3.4269
O -1.6550 -0.9608 -3.8722
C 1.4552 0.3664 2.5578
H -0.6196 -2.5873 -1.8950
H -1.2755 0.3387 1.6734

Vibrational wavenumbers, cm⁻¹: 25, 44, 53, 70, 72, 94, 104, 114, 123, 140, 169, 188, 209, 243, 249, 255, 267, 282, 299, 327, 336, 354, 369, 412, 416, 461, 494, 498, 499, 527, 536, 556, 576, 605, 617, 630, 681, 704, 706, 726, 726, 778, 790, 795, 816, 847, 857, 861, 881, 891, 913, 919, 946, 961, 981, 994, 998, 1003, 1016, 1025, 1033, 1045, 1049, 1063, 1066, 1093, 1097, 1097, 1109, 1113, 1134, 1144, 1152, 1170, 1184, 1187, 1214, 1221, 1228, 1233, 1254, 1274, 1292, 1309, 1309, 1317, 1324, 1342, 1346, 1352, 1363, 1370, 1378, 1399, 1408, 1410, 1428, 1434, 1442, 1482, 1497, 1499, 1505, 1516, 1521, 1522, 1524, 1533, 1624, 1644, 1704, 3013, 3033, 3038, 3044, 3047, 3051, 3060, 3073, 3083, 3085, 3091, 3094, 3099, 3111, 3116, 3146, 3179, 3185, 3195, 3203, 3210, 3772, 3832, 3841
Zero-point energy: 10.885 eV
Entropy at 298.15 K (vibrations below 60 cm^-1 counted as 60): 629.1 J/(mol K)
Rotational constants (GHz): 0.354, 0.228, 0.170

## OCC[C@@H]1CC[C@]2(B(O)O)OCCC[C@@]12/C=N/c1ccccc1, C17H24BNO4

47
OCC[C@@H]1CC[C@]2(B(O)O)OCCC[C@@]12/C=N/c1ccccc1 C17H24BNO4
H 2.8657 0.1332 -0.3209
H 3.1658 -1.2172 -3.5997
C -1.4657 0.2057 2.5169
C -2.5764 0.9378 2.0947
C -3.7152 0.4197 4.1570
C 0.3362 3.4607 -1.8429
H 2.2549 3.7643 -1.9261
H 0.0970 4.4063 -1.3487
H 3.0611 -2.1746 -0.2240
H 2.0168 0.2445 1.2240
C -2.6026 -0.3004 4.5838
H -1.5355 -1.3816 -1.7748
C 0.7470 -0.1945 -0.4605
H -1.4176 -0.2923 0.0603
O 2.5295 -0.8225 -2.9981
C -0.4239 -0.1466 0.4943
H 0.5271 -2.4072 1.4486
C 0.3382 2.3309 -0.8268
C 2.3845 -1.7947 0.5441
C 2.0724 -0.3043 0.2868
H -0.5994 -0.9342 4.1022
N -0.2928 0.0864 1.7386
H -0.4252 3.2848 -2.6023
C -3.6944 1.0437 2.9152
H 1.4998 1.0240 -2.0395
H -2.6077 -0.7792 5.5528
H -1.5104 0.9351 -2.0951
H 1.1058 2.5282 -0.0705
O 0.3141 -2.5958 -0.5946
C -0.5583 0.4917 -2.3957
C -0.6220 -1.0504 -2.2687
O 2.0400 -3.0876 -2.6133
H 1.4273 -3.7229 0.6904
C 1.1394 -2.6766 0.5877
H -2.5528 1.4434 1.1385
C 0.5789 0.9694 -1.4605
H 1.4457 -3.6173 -2.0688
H -0.5913 -1.5469 -3.2386
C -1.4777 -0.3949 3.7761
H -4.5842 0.5050 4.7932
B 1.7973 -1.7738 -2.3565
C 0.5828 -1.4161 -1.3805
H -0.6208 2.3456 -0.2997
H -4.5468 1.6211 2.5849
H 2.9051 -1.9207 1.4940
H -0.3714 0.8051 -3.4210
O 1.5598 3.5657 -2.5564

Vibrational wavenumbers, cm⁻¹: 21, 36, 38, 53, 65, 68, 96, 104, 127, 139, 144, 174, 202, 230, 236, 253, 259, 283, 286, 293, 324, 351, 398, 416, 421, 433, 462, 490, 512, 521, 540, 554, 573, 604, 624, 629, 651, 707, 707, 725, 730, 764, 784, 826, 845, 847, 855, 876, 894, 902, 920, 926, 943, 950, 981, 984, 1001, 1007, 1015, 1018, 1031, 1045, 1052, 1057, 1065, 1083, 1098, 1102, 1110, 1118, 1123, 1152, 1158, 1171, 1187, 1190, 1206, 1236, 1242, 1249, 1259, 1266, 1288, 1293, 1312, 1318, 1324, 1347, 1350, 1366, 1371, 1375, 1383, 1399, 1408, 1409, 1415, 1423, 1444, 1476, 1484, 1488, 1499, 1507, 1519, 1524, 1527, 1531, 1628, 1645, 1692, 3006, 3023, 3036, 3040, 3043, 3049, 3050, 3056, 3058, 3084, 3089, 3095, 3095, 3099, 3112, 3121, 3176, 3184, 3192, 3200, 3210, 3773, 3839, 3839
Zero-point energy: 10.863 eV
Entropy at 298.15 K (vibrations below 60 cm^-1 counted as 60): 641.3 J/(mol K)
Rotational constants (GHz): 0.372, 0.184, 0.143

## C[S@@](=O)/C=C\C(=O)OCc1ccc(N)cc1, C11H13NO3S

29
C[S@@](=O)/C=C\C(=O)OCc1ccc(N)cc1 C11H13NO3S
H -1.2278 -1.5104 4.2752
H -1.5457 3.3041 -2.7579
C -0.6093 -1.4381 3.3900
C -0.3677 -1.6294 0.9880
C -1.6037 1.3345 -1.9787
S 0.7690 2.7446 -2.5182
C -0.9923 2.4224 -2.4535
H 2.5690 -0.7451 2.4484
O 0.8597 4.2020 -2.7674
C 1.0504 1.9371 -4.1051
H 1.5913 -1.2018 0.2326
H -2.1921 -1.9805 2.0614
H -0.2292 -2.2223 -1.0721
C 0.9755 -1.2788 1.1179
C -1.1476 -1.7067 2.1411
C -0.8467 0.1471 -1.5368
H -1.7758 -2.6238 -0.2861
H 0.8611 0.8727 -4.0016
N 1.2975 -0.8660 4.7716
C -0.9745 -1.8935 -0.3523
C 0.7358 -1.0817 3.5150
H 2.0933 2.1218 -4.3522
C 1.5233 -1.0110 2.3636
H -2.6804 1.2987 -1.8922
H 0.6442 -0.5764 5.4794
H 2.1211 -0.2884 4.7680
O -1.6332 -0.7106 -0.8815
O 0.3328 -0.0223 -1.7522
H 0.4020 2.4019 -4.8444

Vibrational wavenumbers, cm⁻¹: 16, 31, 44, 61, 98, 125, 129, 189, 211, 229, 236, 285, 296, 306, 335, 355, 395, 408, 418, 424, 491, 537, 604, 605, 651, 654, 666, 698, 738, 782, 790, 830, 831, 850, 862, 928, 957, 958, 976, 978, 984, 990, 1016, 1035, 1099, 1106, 1146, 1164, 1199, 1235, 1252, 1292, 1311, 1320, 1352, 1361, 1373, 1414, 1459, 1472, 1476, 1496, 1563, 1634, 1655, 1657, 1676, 1754, 3051, 3090, 3151, 3155, 3164, 3168, 3175, 3177, 3184, 3200, 3203, 3572, 3676
Zero-point energy: 6.164 eV
Entropy at 298.15 K (vibrations below 60 cm^-1 counted as 60): 535.1 J/(mol K)
Rotational constants (GHz): 0.890, 0.214, 0.191

## CCC[C@@H](N)CCN, C6H16N2

24
CCC[C@@H](N)CCN C6H16N2
C 1.5561 0.8888 -1.0047
H -0.2356 -1.8337 -0.3417
H 0.9481 -1.1604 0.7747
H -2.3931 -0.4049 -0.5496
C 2.1093 1.5576 -2.2552
C 0.0401 0.7461 -1.0572
H -0.3343 -2.7760 1.9766
H 1.6865 2.5545 -2.3831
H 1.8308 1.4707 -0.1212
H -0.3964 1.7273 -1.2720
H 3.1929 1.6562 -2.2106
H -2.3946 1.1434 -0.0743
H 1.8626 0.9776 -3.1450
N -2.0670 0.2197 0.1801
H 2.0181 -0.0922 -0.8850
H -0.2389 0.0936 -1.8923
H -1.8632 -2.1126 1.4089
C -0.1171 -1.2025 0.5464
N -0.8215 -0.9706 2.8840
C -0.6008 0.2072 0.2211
H -1.4904 -0.2245 2.7353
C -0.8465 -1.8495 1.7155
H -0.3075 0.8596 1.0484
H -1.1375 -1.4753 3.7007

Vibrational wavenumbers, cm⁻¹: 56, 78, 112, 144, 179, 238, 252, 278, 285, 316, 402, 426, 467, 571, 746, 786, 845, 879, 888, 922, 926, 974, 1025, 1052, 1079, 1094, 1108, 1125, 1171, 1199, 1214, 1254, 1308, 1319, 1332, 1355, 1363, 1391, 1409, 1417, 1429, 1435, 1480, 1487, 1501, 1508, 1510, 1516, 1656, 1661, 2998, 3005, 3015, 3028, 3032, 3034, 3045, 3072, 3077, 3094, 3108, 3114, 3476, 3497, 3563, 3583
Zero-point energy: 6.132 eV
Entropy at 298.15 K (vibrations below 60 cm^-1 counted as 60): 415.0 J/(mol K)
Rotational constants (GHz): 3.777, 0.903, 0.813

## COc1cc(/N=C/c2ccccn2)ccc1S(C)(=O)=O, C14H14N2O3S

34
COc1cc(/N=C/c2ccccn2)ccc1S(C)(=O)=O C14H14N2O3S
N -0.5340 -0.0614 4.6027
C 0.6958 0.1853 -1.0243
H -2.7560 1.7045 -3.9024
O -0.7593 -0.9017 -5.1221
N 0.5733 -0.5116 1.2616
C -2.0380 1.3000 -4.6099
C -0.1170 -0.1286 5.8681
C 2.0823 -0.8142 5.2291
C 0.1707 0.2626 -2.3079
H 2.0612 2.2050 -2.3406
O -3.0195 -1.0433 -4.1137
H -1.0940 1.8344 -4.5810
H -1.2184 0.0067 2.1912
C 1.1726 -0.4968 6.2318
H -2.4518 1.2977 -5.6162
C -1.7580 -1.0031 -1.5760
H -1.7703 -1.6028 0.4884
H -0.8498 0.1235 6.6231
H 2.4022 1.8332 -4.0461
C 1.6674 -0.7498 3.9093
C -0.1678 -0.2799 2.2733
C 2.0773 1.4204 -3.0978
S -1.7437 -0.3946 -4.2157
H 2.3229 -0.9851 3.0843
H 2.7581 0.6264 -2.7913
C -0.0198 -0.4611 -0.0133
C 0.3515 -0.3683 3.6466
C -1.0655 -0.3471 -2.5837
C -1.2442 -1.0661 -0.2873
H 1.4517 -0.5336 7.2744
H 1.6494 0.6226 -0.7739
H 3.0931 -1.1070 5.4744
H -2.6983 -1.4730 -1.8256
O 0.7757 0.9069 -3.3293

Vibrational wavenumbers, cm⁻¹: 28, 32, 45, 63, 85, 107, 114, 147, 162, 194, 204, 211, 235, 263, 279, 291, 320, 344, 372, 400, 414, 451, 484, 511, 521, 531, 552, 578, 621, 638, 664, 696, 735, 755, 771, 786, 791, 835, 864, 899, 920, 969, 979, 983, 986, 987, 1008, 1010, 1020, 1063, 1066, 1099, 1112, 1161, 1163, 1182, 1183, 1192, 1223, 1260, 1282, 1287, 1314, 1318, 1329, 1348, 1372, 1374, 1444, 1458, 1470, 1473, 1490, 1507, 1507, 1513, 1524, 1614, 1617, 1635, 1643, 1686, 3032, 3063, 3074, 3106, 3166, 3167, 3179, 3187, 3195, 3201, 3212, 3215, 3219, 3226
Zero-point energy: 7.129 eV
Entropy at 298.15 K (vibrations below 60 cm^-1 counted as 60): 578.9 J/(mol K)
Rotational constants (GHz): 0.899, 0.114, 0.106

## COc1cc(/N=C\c2ccccn2)ccc1S(C)(=O)=O, C14H14N2O3S

34
COc1cc(/N=C\c2ccccn2)ccc1S(C)(=O)=O C14H14N2O3S
H -0.6411 1.7990 2.9376
C -1.8615 -2.6902 0.2095
H -0.7285 3.5735 2.8977
H -2.0934 2.6077 2.2917
C -0.4669 -3.1856 0.3336
C 1.9785 -4.3742 0.5460
C -0.5455 1.6865 0.2758
H 1.0900 5.2785 -1.5655
C -0.0057 0.7082 -1.8695
C -1.4650 -0.4505 -0.3630
S 1.3270 2.9985 -1.3014
H 0.8316 -6.1669 0.2210
C -0.8152 -0.3832 -1.5929
C 1.8930 -2.9966 0.6839
H -0.3441 4.4018 -2.1751
O 2.2458 3.1031 -0.2081
H -1.9112 0.5265 1.4815
H -0.9312 -1.1856 -2.3064
H -0.1085 4.6297 -0.4058
C -1.3591 0.5954 0.5576
C 0.8074 -5.0899 0.3214
N -0.3932 -4.5220 0.2277
C 0.3758 4.4824 -1.3658
O -0.3917 2.7391 1.1069
C 0.1538 1.7306 -0.9424
H 2.7758 -2.4025 0.8712
H 0.5595 -1.3165 0.6766
H 2.9249 -4.8888 0.6197
H -2.5962 -3.4759 0.3616
C 0.6518 -2.3856 0.5734
H 0.5374 0.7760 -2.8009
O 1.8225 2.7423 -2.6235
N -2.3087 -1.5270 -0.0557
C -1.0082 2.6620 2.3817

Vibrational wavenumbers, cm⁻¹: 14, 27, 44, 61, 84, 104, 125, 154, 175, 197, 208, 222, 230, 266, 284, 304, 324, 354, 388, 411, 433, 455, 494, 510, 522, 536, 549, 604, 626, 642, 649, 722, 731, 747, 758, 784, 788, 837, 852, 884, 916, 955, 977, 980, 982, 988, 994, 1007, 1020, 1066, 1069, 1099, 1121, 1158, 1173, 1174, 1182, 1191, 1220, 1236, 1282, 1294, 1306, 1320, 1324, 1348, 1371, 1408, 1442, 1458, 1470, 1473, 1488, 1500, 1507, 1513, 1523, 1612, 1619, 1632, 1642, 1706, 3032, 3062, 3105, 3139, 3166, 3167, 3179, 3186, 3198, 3203, 3215, 3217, 3225, 3231
Zero-point energy: 7.140 eV
Entropy at 298.15 K (vibrations below 60 cm^-1 counted as 60): 573.9 J/(mol K)
Rotational constants (GHz): 0.585, 0.176, 0.161